# Reaction energies (computed, gas phase, 298.15 K, from a machine-learned potential, ±3 kJ/mol)

reaction	heat of reaction (kJ/mol)	Gibbs energy of reaction (kJ/mol)
COC(=O)C1=CC1 + chlorine (ClCl) -> O=C(OCCl)C1=CC1 + hydrogen chloride (Cl)	-110.6	-109.1
CCC(CCC#N)CSC + hydrogen peroxide (OO) -> CCC(CCC#N)CS(C)=O + water (O)	-223.0	-214.6
COc1c(F)cccc1S + chlorine (ClCl) -> Fc1cccc(S)c1OCCl + hydrogen chloride (Cl)	-127.7	-124.0
N#Cc1cnc(-c2ccccc2)cn1 + nitric acid (O[N+](=O)[O-]) -> N#Cc1ncc(-c2ccccc2)nc1[N+](=O)[O-] + water (O)	-88.6	-82.6
NCc1ccc(CO)cn1 -> NCc1ccc(C=O)cn1 + hydrogen ([H][H])	61.2	25.7
CN=C(CC1CC1)OC + hydrogen ([H][H]) -> CCCCC(=NC)OC	-152.3	-120.5
Sc1cocc1Cl + nitric acid (O[N+](=O)[O-]) -> O=[N+]([O-])c1occ(Cl)c1S + water (O)	-107.7	-99.3
C#CC1CCN(N)CC1 + methane (C) -> acetylene (C#C) + CC1CCN(N)CC1	27.0	27.5